## Bond lengths and angles, computed (gas phase, atoms numbered as in the SMILES, hydrogens last)

### CC(=O)NCCCOC(C)=O

bond: length (Å)
C1-C2: 1.510
C2=O3: 1.221
C2-N4: 1.355
N4-C5: 1.448
C5-C6: 1.525
C6-C7: 1.517
C7-O8: 1.444
O8-C9: 1.336
C9-C10: 1.499
C9=O11: 1.209

angle: value (degrees)
C1-C2-O3: 122.0
C1-C2-N4: 115.6
O3-C2-N4: 122.4
C2-N4-C5: 121.1
N4-C5-C6: 114.4
C5-C6-C7: 115.8
C6-C7-O8: 112.3
C7-O8-C9: 117.9
O8-C9-C10: 110.8
O8-C9-O11: 124.3
C10-C9-O11: 124.8

### CC(=O)NCCCS(C)(=O)=O

bond: length (Å)
C1-C2: 1.509
C2=O3: 1.222
C2-N4: 1.354
N4-C5: 1.447
C5-C6: 1.529
C6-C7: 1.526
C7-S8: 1.778
S8-C9: 1.765
S8=O10: 1.441
S8=O11: 1.434

angle: value (degrees)
C1-C2-O3: 122.0
C1-C2-N4: 115.8
O3-C2-N4: 122.1
C2-N4-C5: 121.3
N4-C5-C6: 113.4
C5-C6-C7: 114.5
C6-C7-S8: 112.1
C7-S8-C9: 103.7
C7-S8-O10: 108.5
C7-S8-O11: 108.5
C9-S8-O10: 107.4
C9-S8-O11: 108.4
O10-S8-O11: 119.3

### CC(=O)NCCC[Si](C)(C)C

bond: length (Å)
C1-C2: 1.509
C2=O3: 1.219
C2-N4: 1.358
N4-C5: 1.450
C5-C6: 1.525
C6-C7: 1.528
C7-Si8: 1.877
Si8-C9: 1.870
Si8-C10: 1.869
Si8-C11: 1.869

angle: value (degrees)
C1-C2-O3: 122.0
C1-C2-N4: 115.8
O3-C2-N4: 122.2
C2-N4-C5: 121.3
N4-C5-C6: 113.0
C5-C6-C7: 113.6
C6-C7-Si8: 114.3
C7-Si8-C9: 109.6
C7-Si8-C10: 109.5
C7-Si8-C11: 108.9
C9-Si8-C10: 109.7
C9-Si8-C11: 109.6
C10-Si8-C11: 109.6

### CC(=O)OCCCC(N)=O

bond: length (Å)
C1-C2: 1.499
C2=O3: 1.209
C2-O4: 1.336
O4-C5: 1.446
C5-C6: 1.515
C6-C7: 1.529
C7-C8: 1.517
C8-N9: 1.356
C8=O10: 1.219

angle: value (degrees)
C1-C2-O3: 124.6
C1-C2-O4: 110.9
O3-C2-O4: 124.5
C2-O4-C5: 118.4
O4-C5-C6: 110.6
C5-C6-C7: 114.1
C6-C7-C8: 110.5
C7-C8-N9: 115.9
C7-C8-O10: 121.1
N9-C8-O10: 123.0

### CC(=O)OCCCC=O

bond: length (Å)
C1-C2: 1.500
C2=O3: 1.206
C2-O4: 1.343
O4-C5: 1.444
C5-C6: 1.515
C6-C7: 1.520
C7-C8: 1.506
C8=O9: 1.207

angle: value (degrees)
C1-C2-O3: 125.2
C1-C2-O4: 110.7
O3-C2-O4: 124.1
C2-O4-C5: 116.9
O4-C5-C6: 111.2
C5-C6-C7: 113.6
C6-C7-C8: 113.2
C7-C8-O9: 123.7

### CC(=O)OCCCCC(=O)O

bond: length (Å)
C1-C2: 1.500
C2=O3: 1.204
C2-O4: 1.345
O4-C5: 1.440
C5-C6: 1.509
C6-C7: 1.523
C7-C8: 1.519
C8-C9: 1.504
C9=O10: 1.203
C9-O11: 1.350

angle: value (degrees)
C1-C2-O3: 125.3
C1-C2-O4: 111.3
O3-C2-O4: 123.4
C2-O4-C5: 114.9
O4-C5-C6: 107.6
C5-C6-C7: 112.7
C6-C7-C8: 112.6
C7-C8-C9: 113.0
C8-C9-O10: 126.0
C8-C9-O11: 111.7
O10-C9-O11: 122.3